**Calculated tautomeric equilibria (isolated molecules, 298.15 K, ±0.4 kcal/mol)**

tautomer A: tautomer B | ΔH (A to B) (kcal/mol) | ΔG (A to B) (kcal/mol)
CC(C)C1C=C(O)NC1: CC(C)C1CNC(=O)C1 | -26.8 | -26.7
CC(C)C1CN=C(O)C1: CC(C)C1CNC(=O)C1 | -11.6 | -11.8
CC(C)N1CC(Br)C=C1O: CC(C)N1CC(Br)CC1=O | -23.9 | -23.7